Bond lengths and angles (calculated, gas phase, atoms numbered as in the SMILES, hydrogens last)

CC/C=N/OC(C)=O:

{"bond": "C1-C2", "length_angstrom": 1.519}
{"bond": "C2-C3", "length_angstrom": 1.492}
{"bond": "C3=N4", "length_angstrom": 1.272}
{"bond": "N4-O5", "length_angstrom": 1.416}
{"bond": "O5-C6", "length_angstrom": 1.371}
{"bond": "C6-C7", "length_angstrom": 1.499}
{"bond": "C6=O8", "length_angstrom": 1.197}

{"angle": "C1-C2-C3", "value_degrees": 114.7}
{"angle": "C2-C3-N4", "value_degrees": 120.3}
{"angle": "C3-N4-O5", "value_degrees": 109.0}
{"angle": "N4-O5-C6", "value_degrees": 113.8}
{"angle": "O5-C6-C7", "value_degrees": 117.9}
{"angle": "O5-C6-O8", "value_degrees": 116.9}
{"angle": "C7-C6-O8", "value_degrees": 125.2}

CCCC(=O)O/N=C\C(C)(C)C:

{"bond": "C1-C2", "length_angstrom": 1.521}
{"bond": "C2-C3", "length_angstrom": 1.519}
{"bond": "C3-C4", "length_angstrom": 1.503}
{"bond": "C4=O5", "length_angstrom": 1.197}
{"bond": "C4-O6", "length_angstrom": 1.374}
{"bond": "O6-N7", "length_angstrom": 1.414}
{"bond": "N7=C8", "length_angstrom": 1.277}
{"bond": "C8-C9", "length_angstrom": 1.513}
{"bond": "C9-C10", "length_angstrom": 1.532}
{"bond": "C9-C11", "length_angstrom": 1.529}
{"bond": "C9-C12", "length_angstrom": 1.532}

{"angle": "C1-C2-C3", "value_degrees": 111.1}
{"angle": "C2-C3-C4", "value_degrees": 111.9}
{"angle": "C3-C4-O5", "value_degrees": 125.5}
{"angle": "C3-C4-O6", "value_degrees": 118.1}
{"angle": "O5-C4-O6", "value_degrees": 116.4}
{"angle": "C4-O6-N7", "value_degrees": 113.7}
{"angle": "O6-N7-C8", "value_degrees": 111.2}
{"angle": "N7-C8-C9", "value_degrees": 131.1}
{"angle": "C8-C9-C10", "value_degrees": 110.6}
{"angle": "C8-C9-C11", "value_degrees": 107.2}
{"angle": "C8-C9-C12", "value_degrees": 110.5}
{"angle": "C10-C9-C11", "value_degrees": 109.0}
{"angle": "C10-C9-C12", "value_degrees": 110.3}
{"angle": "C11-C9-C12", "value_degrees": 109.1}